**Computed enthalpies of isomers (isolated molecules, 298.15 K)**

C12H13N6PS (±4 kJ/mol):

isomer: relative enthalpy (kJ/mol)
CP(C)[C@H](Nc1nnns1)c1ccc2nnccc2c1: 0.0
Cc1cn[nH]c1[P@](C)C/N=N/c1ccc2nnsc2c1: 17.5

C11H16ClN7O (±1.3 kJ/mol):

N#Cc1cnc(OCN[C@H]2CN[C@H](NN)C2)c(CCl)n1: 5.7
N#Cc1cnc(OCN[C@H]2CN[C@@H](NN)C2)c(CCl)n1: 0.0

C8H11NO2 (±0.9 kJ/mol):

C#CCOC(=O)/C=C\N(C)C: 24.0
C#CCOC(=O)/C=C/N(C)C: 0.0